**Electron affinities of radicals (calculated, gas phase, 298.15 K, ±0.5 kcal/mol)**

radical: anion; electron affinity (kcal/mol)
N#CC([NH])(N)CB(O)O: N#CC([NH-])(N)CB(O)O; 50.9
N#CC(N)(N)CB([O])O: N#CC(N)(N)CB([O-])O; 89.6